Enthalpies of isomers (computed, gas phase, 298.15 K):

C10H12O4S (±0.03 eV):

isomer: relative enthalpy (eV)
CS(=O)(=O)CCc1cccc(C(=O)O)c1: 0.000
CCOC(=O)c1cccc(S(C)(=O)=O)c1: 0.496
Cc1cccc(C(=O)OCS(C)(=O)=O)c1: 0.582
COc1cccc(C(=O)CS(C)(=O)=O)c1: 1.285

C10H12ClN (±0.01 eV):

Cc1ccc([C@H]2N[C@H]2CCl)cc1: 0.000
Cc1ccc([C@H]2N[C@@H]2CCl)cc1: 0.014